Conformers, calculated (isolated molecules, atoms numbered as in the SMILES, hydrogens last, machine-learned potential, ±0.1 kcal/mol)

C(=N\c1ccccn1)/[C@H]1CC[C@H]2CCC[C@H]2C1:

| conformer | shape | relative energy (kcal/mol) |
| --- | --- | --- |
| 1 | C1-N2-C3-C4 152°; N2-C1-C9-C10 -118°; C1 on C9 equatorial; C13 on C12 axial; C15 on C16 equatorial | 0.00 |
| 2 | C1-N2-C3-C4 -156°; N2-C1-C9-C10 -8°; C1 on C9 equatorial; C13 on C12 axial; C15 on C16 equatorial | 0.02 |
| 3 | C1-N2-C3-C4 155°; N2-C1-C9-C10 122°; C1 on C9 equatorial; C13 on C12 axial; C15 on C16 equatorial | 0.02 |
| 4 | C1-N2-C3-C4 -150°; N2-C1-C9-C10 119°; C1 on C9 equatorial; C13 on C12 axial; C15 on C16 equatorial | 0.03 |
| 5 | C1-N2-C3-C4 -156°; N2-C1-C9-C10 113°; C1 on C9 equatorial; C13 on C12 axial; C15 on C16 equatorial | 0.07 |

C[Si](C)(C)[C@H](O)C(=O)Cc1ccc(N)cc1:

| conformer | shape | relative energy (kcal/mol) |
| --- | --- | --- |
| 1 | C1-Si2-C5-O6 73°; Si2-C5-O6-H27 -122°; Si2-C5-C7-O8 112°; C5-C7-C9-C10 111°; C7-C9-C10-C11 41°; hydrogen bond O6-H···O8 1.96 Å | 0.00 |
| 2 | C1-Si2-C5-O6 64°; Si2-C5-O6-H27 -117°; Si2-C5-C7-O8 105°; C5-C7-C9-C10 -87°; C7-C9-C10-C11 -68°; hydrogen bond O6-H···O8 2.00 Å | 0.34 |
| 3 | C1-Si2-C5-O6 69°; Si2-C5-O6-H27 -119°; Si2-C5-C7-O8 108°; C5-C7-C9-C10 -71°; C7-C9-C10-C11 -63°; hydrogen bond O6-H···O8 1.97 Å | 0.38 |
| 4 | C1-Si2-C5-O6 72°; Si2-C5-O6-H27 -120°; Si2-C5-C7-O8 110°; C5-C7-C9-C10 -60°; C7-C9-C10-C11 123°; hydrogen bond O6-H···O8 1.96 Å | 0.47 |
| 5 | C1-Si2-C5-O6 34°; Si2-C5-O6-H27 -48°; Si2-C5-C7-O8 -65°; C5-C7-C9-C10 -69°; C7-C9-C10-C11 116° | 1.90 |